## Bond lengths and angles of CC[C@]1(C=O)S[C@H](C(=O)O)[C@@H](Cl)[C@H]2[C@H]1[C@@H](Br)S[C@@]2(Br)S(N)(=O)=O (calculated, gas phase, atoms numbered as in the SMILES, hydrogens last)

bond: length (Å)
- C1-C2: 1.524
- C2-C3: 1.543
- C3-C4: 1.517
- C4=O5: 1.208
- C3-S6: 1.820
- S6-C7: 1.811
- C7-C8: 1.518
- C8=O9: 1.199
- C8-O10: 1.341
- C7-C11: 1.525
- C11-Cl12: 1.792
- C11-C13: 1.531
- C13-C14: 1.561
- C14-C15: 1.540
- C15-Br16: 1.961
- C15-S17: 1.798
- S17-C18: 1.802
- C18-Br19: 1.948
- C18-S20: 1.835
- S20-N21: 1.618
- S20=O22: 1.427
- S20=O23: 1.421
- C14-C3: 1.536
- C18-C13: 1.545

angle: value (degrees)
- C1-C2-C3: 115.8
- C2-C3-C4: 106.4
- C2-C3-S6: 105.4
- C2-C3-C14: 114.4
- C4-C3-S6: 105.9
- C4-C3-C14: 114.4
- S6-C3-C14: 109.6
- C3-C4-O5: 125.1
- C3-S6-C7: 99.1
- S6-C7-C8: 104.9
- S6-C7-C11: 112.0
- C8-C7-C11: 110.6
- C7-C8-O9: 124.3
- C7-C8-O10: 111.5